**Geometry and vibrations (calculated, isolated molecules, Å, at the energy minimum)**

**C#Cc1cnc(S)cn1, C6H4N2S**

13
C6H4N2S
C -0.109 1.372 0.907
H -0.044 2.191 1.613
N -1.104 0.432 -1.047
H 2.746 -3.649 0.644
N 0.685 0.335 1.109
C -1.006 1.427 -0.170
C 2.128 -2.794 0.524
H -2.626 2.375 -1.457
C -0.303 -0.614 -0.843
H -0.371 -1.432 -1.547
C 1.432 -1.816 0.403
C 0.591 -0.674 0.225
S -2.020 2.846 -0.362

Harmonic vibrations (cm^-1): 75, 132, 215, 245, 272, 376, 407, 424, 522, 553, 611, 643, 652, 675, 783, 841, 908, 924, 955, 1041, 1155, 1190, 1259, 1323, 1330, 1493, 1549, 1600, 2173, 2716, 3178, 3196, 3462
Zero-point energy: 52.7 kcal/mol
Entropy at 298.15 K (vibrations below 60 cm^-1 counted as 60): 370.9 J/(mol K)
Rotational constants (GHz): 5.953, 0.734, 0.654

**C#Cc1cnccn1, C6H4N2**

12
C6H4N2
N -0.958 0.729 0.250
C 0.807 -0.730 -0.438
H -1.376 -0.572 -2.818
C 0.210 0.123 0.497
C -0.909 -0.378 -1.862
H -2.449 0.951 -1.152
C 1.420 0.538 2.804
C -1.506 0.469 -0.935
C 0.849 0.363 1.756
H 1.750 -1.208 -0.213
H 1.910 0.701 3.732
N 0.253 -0.985 -1.620

Harmonic vibrations (cm^-1): 132, 151, 316, 416, 492, 532, 555, 636, 652, 671, 770, 820, 867, 960, 995, 1031, 1074, 1177, 1200, 1257, 1315, 1422, 1499, 1572, 1612, 2174, 3182, 3192, 3199, 3462
Zero-point energy: 53.4 kcal/mol
Entropy at 298.15 K (vibrations below 60 cm^-1 counted as 60): 332.0 J/(mol K)
Rotational constants (GHz): 6.068, 1.612, 1.274